**Electron affinities of radicals, calculated (isolated molecules, 298.15 K, from a machine-learned potential, ±0.5 kcal/mol)**

| radical | anion | electron affinity (kcal/mol) |
| --- | --- | --- |
| O=C(O)[CH]C(O)CCl | O=C(O)[CH-]C(O)CCl | 56.9 |
| [O]C(CCl)CC(=O)O | O=C(O)CC([O-])CCl | 64.6 |
| [O]C(=O)CC(O)CCl | O=C([O-])CC(O)CCl | 95.0 |